Calculated effects of one substituent (gas phase, 298.15 K, ±0.02 eV):

**Bond dissociation enthalpy**

substituent: molecule, product, bond dissociation enthalpy (eV)
diazomethyl: CC(C=[N+]=[N-])CCF, C[CH]C=[N+]=[N-] + [CH2]CF, 2.753
phenyl: CC(CCF)c1ccccc1, C[CH]c1ccccc1 + [CH2]CF, 3.378
ethynyl: C#CC(C)CCF, C#C[CH]C + [CH2]CF, 3.422
dimethylamino: CC(CCF)N(C)C, C[CH]N(C)C + [CH2]CF, 3.528
cyano: CC(C#N)CCF, C[CH]C#N + [CH2]CF, 3.572
tert-butyl: CC(CCF)C(C)(C)C, C[CH]C(C)(C)C + [CH2]CF, 3.755
cyclopropyl: CC(CCF)C1CC1, C[CH]C1CC1 + [CH2]CF, 3.802
benzyl: CC(CCF)Cc1ccccc1, C[CH]Cc1ccccc1 + [CH2]CF, 3.865
hydroxymethyl: CC(CO)CCF, C[CH]CO + [CH2]CF, 3.881
acetoxy: CC(=O)OC(C)CCF, C[CH]OC(C)=O + [CH2]CF, 3.902
trifluoromethyl: CC(CCF)C(F)(F)F, C[CH]C(F)(F)F + [CH2]CF, 3.931
phosphonooxy: CC(CCF)OP(=O)(O)O, C[CH]OP(=O)(O)O + [CH2]CF, 3.996

**Deprotonation enthalpy**

substituent: molecule, product, deprotonation enthalpy (eV)
methylsulfonyl: CS(=O)(=O)C(CC=O)COc1ccccc1, CS(=O)(=O)C([CH-]C=O)COc1ccccc1, 14.863
2-hydroxyethyl: O=CCC(CCO)COc1ccccc1, O=C[CH-]C(CCO)COc1ccccc1, 15.003
acetoxy: CC(=O)OC(CC=O)COc1ccccc1, CC(=O)OC([CH-]C=O)COc1ccccc1, 15.095
fluoromethyl: O=CCC(CF)COc1ccccc1, O=C[CH-]C(CF)COc1ccccc1, 15.174
chloromethyl: O=CCC(CCl)COc1ccccc1, O=C[CH-]C(CCl)COc1ccccc1, 15.239
H: O=CCCCOc1ccccc1, O=C[CH-]CCOc1ccccc1, 15.504